**Calculated reaction enthalpies from bond strengths (gas phase, 298.15 K, bond dissociation enthalpies in kJ/mol, ±3 kJ/mol)**

FC(F)(F)c1cccc(OCBr)c1 + hydrogen peroxide (OO) → Oc1cccc(OCBr)c1 + OC(F)(F)F; broken C-C in FC(F)(F)c1cccc(OCBr)c1 461, O-O in hydrogen peroxide (OO) 210; formed C-O in Oc1cccc(OCBr)c1 467, C-O in OC(F)(F)F 480; ΔH 671 - 947 = -276 kJ/mol